## Calculated enthalpies of isomers (gas phase, 298.15 K)

### C19H33N3O2 (±0.3 kcal/mol)

isomer,enthalpy above the lowest of these (kcal/mol)
CC(C)[C@@H]1NC[C@@H]1C#C[C@H]1[C@@H](CN)O[C@@H](C(C)(C)C)C[C@H]1C(N)=O,0.0
CC(C)[C@@H]1NC[C@@H]1C#C[C@@H]1[C@@H](C(N)=O)C[C@H](C(C)(C)C)O[C@@H]1CN,3.0
CC(C)[C@@H]1NC[C@@H]1C#C[C@@H]1[C@H](CN)O[C@H](C(C)(C)C)C[C@@H]1C(N)=O,3.4
CC(C)[C@@H]1NC[C@@H]1C#C[C@H]1[C@@H](CN)O[C@H](C(C)(C)C)C[C@H]1C(N)=O,5.1

### C10H14O (±0.5 kcal/mol)

isomer,enthalpy above the lowest of these (kcal/mol)
CC(C)(C)c1ccccc1O,0.0
C#C[C@@H]1C[C@@H](CC)CCC1=O,39.3
C=CC[C@@H](C=O)/C=C/C(=C)C,45.8
CC#CCC(=O)/C=C/C(C)C,51.3
C=C/C=C/OCC(=C)C1CC1,71.0

### C7H16O2Si (±0.2 kcal/mol)

isomer,enthalpy above the lowest of these (kcal/mol)
CO/C=C(\O)C[Si](C)(C)C,0.0
CO/C=C(/O)C[Si](C)(C)C,3.6